Enthalpies of isomers (calculated, isolated molecules, 298.15 K, ±1.1 kJ/mol)

**C14H20O**

isomer                             enthalpy above the lowest of these (kJ/mol)
CC(C)[C@@H]1C[C@@H](Cc2ccccc2)CO1  0.2
CC(C)[C@@H]1C[C@H](Cc2ccccc2)CO1   0.0

**C11H13N3O2**

isomer                           enthalpy above the lowest of these (kJ/mol)
ON[C@@H]1C[N@@]1CNc1cccc2occc12  2.9
ON[C@@H]1C[N@]1CNc1cccc2occc12   0.0

**C9H17N**

isomer                       enthalpy above the lowest of these (kJ/mol)
CN[C@@H]1CC[C@H]2CCC[C@H]21  14.9
C=CCC[C@@H](CN)C(=C)C        115.4
C=CC/C=N/CC(C)(C)C           93.1
C[C@@H](CCC#N)C(C)(C)C       0.0
CC1CCN(C2CC2)CC1             92.4
C#CCC[C@@H](N)C(C)(C)C       154.2